Bond dissociation enthalpy by substituent, computed (gas phase, 298.15 K, from a machine-learned potential, ±0.5 kcal/mol)

substituent      molecule                        product                                  bond dissociation enthalpy (kcal/mol)
nitro            CCOC(=O)c1cccc([N+](=O)[O-])c1  [CH2]C + [O]C(=O)c1cccc([N+](=O)[O-])c1  91.5
phenyl           CCOC(=O)c1cccc(-c2ccccc2)c1     [CH2]C + [O]C(=O)c1cccc(-c2ccccc2)c1     89.5
dimethylamino    CCOC(=O)c1cccc(N(C)C)c1         [CH2]C + CN(C)c1cccc(C([O])=O)c1         89.0
cyano            CCOC(=O)c1cccc(C#N)c1           [CH2]C + N#Cc1cccc(C([O])=O)c1           91.3
methylthio       CCOC(=O)c1cccc(SC)c1            [CH2]C + CSc1cccc(C([O])=O)c1            89.7
formyl           CCOC(=O)c1cccc(C=O)c1           [CH2]C + [O]C(=O)c1cccc(C=O)c1           90.5
acetoxy          CCOC(=O)c1cccc(OC(C)=O)c1       [CH2]C + CC(=O)Oc1cccc(C([O])=O)c1       89.9
tert-butyl       CCOC(=O)c1cccc(C(C)(C)C)c1      [CH2]C + CC(C)(C)c1cccc(C([O])=O)c1      89.3
carboxy          CCOC(=O)c1cccc(C(=O)O)c1        [CH2]C + [O]C(=O)c1cccc(C(=O)O)c1        90.4
hydroxymethyl    CCOC(=O)c1cccc(CO)c1            [CH2]C + [O]C(=O)c1cccc(CO)c1            89.7
ethyl            CCOC(=O)c1cccc(CC)c1            [CH2]C + CCc1cccc(C([O])=O)c1            89.3
fluoro           CCOC(=O)c1cccc(F)c1             [CH2]C + [O]C(=O)c1cccc(F)c1             90.3
cyclopropyl      CCOC(=O)c1cccc(C2CC2)c1         [CH2]C + [O]C(=O)c1cccc(C2CC2)c1         89.2
mercapto         CCOC(=O)c1cccc(S)c1             [CH2]C + [O]C(=O)c1cccc(S)c1             90.0
methoxycarbonyl  CCOC(=O)c1cccc(C(=O)OC)c1       [CH2]C + COC(=O)c1cccc(C([O])=O)c1       90.1
isopropyl        CCOC(=O)c1cccc(C(C)C)c1         [CH2]C + CC(C)c1cccc(C([O])=O)c1         89.3
hydroxy          CCOC(=O)c1cccc(O)c1             [CH2]C + [O]C(=O)c1cccc(O)c1             89.9
methoxy          CCOC(=O)c1cccc(OC)c1            [CH2]C + COc1cccc(C([O])=O)c1            89.6
benzyl           CCOC(=O)c1cccc(Cc2ccccc2)c1     [CH2]C + [O]C(=O)c1cccc(Cc2ccccc2)c1     89.4
aminomethyl      CCOC(=O)c1cccc(CN)c1            [CH2]C + NCc1cccc(C([O])=O)c1            89.3

substituent      molecule                                 product                            bond dissociation enthalpy (kcal/mol)
H                c1ccc(C2CC2)nc1 (2-cyclopropylpyridine)  [c]1ccc(C2CC2)nc1 + [H]            112.0
methoxycarbonyl  COC(=O)c1cccc(C2CC2)n1                   COC(=O)c1[c]ccc(C2CC2)n1 + [H]     115.2
fluoro           Fc1cccc(C2CC2)n1                         Fc1[c]ccc(C2CC2)n1 + [H]           115.5
mercapto         Sc1cccc(C2CC2)n1                         Sc1[c]ccc(C2CC2)n1 + [H]           114.1
acetyl           CC(=O)c1cccc(C2CC2)n1                    CC(=O)c1[c]ccc(C2CC2)n1 + [H]      115.5
hydroxymethyl    OCc1cccc(C2CC2)n1                        OCc1[c]ccc(C2CC2)n1 + [H]          113.8
bromo            Brc1cccc(C2CC2)n1                        Brc1[c]ccc(C2CC2)n1 + [H]          114.9
aminomethyl      NCc1cccc(C2CC2)n1                        NCc1[c]ccc(C2CC2)n1 + [H]          113.4
carbamoyl        NC(=O)c1cccc(C2CC2)n1                    NC(=O)c1[c]ccc(C2CC2)n1 + [H]      116.0
carboxy          O=C(O)c1cccc(C2CC2)n1                    O=C(O)c1[c]ccc(C2CC2)n1 + [H]      116.3
dimethylamino    CN(C)c1cccc(C2CC2)n1                     CN(C)c1[c]ccc(C2CC2)n1 + [H]       111.7
acetamido        CC(=O)Nc1cccc(C2CC2)n1                   CC(=O)Nc1[c]ccc(C2CC2)n1 + [H]     113.1
acetoxy          CC(=O)Oc1cccc(C2CC2)n1                   CC(=O)Oc1[c]ccc(C2CC2)n1 + [H]     114.8
cyclopropyl      c1cc(C2CC2)nc(C2CC2)c1                   [c]1ccc(C2CC2)nc1C1CC1 + [H]       113.5
tert-butyl       CC(C)(C)c1cccc(C2CC2)n1                  CC(C)(C)c1[c]ccc(C2CC2)n1 + [H]    111.3
methylsulfonyl   CS(=O)(=O)c1cccc(C2CC2)n1                CS(=O)(=O)c1[c]ccc(C2CC2)n1 + [H]  116.4
hydroxy          Oc1cccc(C2CC2)n1                         Oc1[c]ccc(C2CC2)n1 + [H]           115.3
cyano            N#Cc1cccc(C2CC2)n1                       N#Cc1[c]ccc(C2CC2)n1 + [H]         115.1
benzyl           c1ccc(Cc2cccc(C3CC3)n2)cc1               [c]1ccc(C2CC2)nc1Cc1ccccc1 + [H]   113.4
phenyl           c1ccc(-c2cccc(C3CC3)n2)cc1               [c]1ccc(C2CC2)nc1-c1ccccc1 + [H]   112.1

substituent      molecule                              product                                        bond dissociation enthalpy (kcal/mol)
amino            NCCc1cccc([N+](=O)[O-])c1             N[CH]Cc1cccc([N+](=O)[O-])c1 + [H]             92.1
formyl           O=CCCc1cccc([N+](=O)[O-])c1           O=C[CH]Cc1cccc([N+](=O)[O-])c1 + [H]           91.1
cyano            N#CCCc1cccc([N+](=O)[O-])c1           N#C[CH]Cc1cccc([N+](=O)[O-])c1 + [H]           94.2
cyclopropyl      O=[N+]([O-])c1cccc(CCC2CC2)c1         O=[N+]([O-])c1cccc(C[CH]C2CC2)c1 + [H]         97.5
phenyl           O=[N+]([O-])c1cccc(CCc2ccccc2)c1      O=[N+]([O-])c1cccc(C[CH]c2ccccc2)c1 + [H]      89.8
chloro           O=[N+]([O-])c1cccc(CCCl)c1            O=[N+]([O-])c1cccc(C[CH]Cl)c1 + [H]            98.0
methoxycarbonyl  COC(=O)CCc1cccc([N+](=O)[O-])c1       COC(=O)[CH]Cc1cccc([N+](=O)[O-])c1 + [H]       94.7
mercapto         O=[N+]([O-])c1cccc(CCS)c1             O=[N+]([O-])c1cccc(C[CH]S)c1 + [H]             94.2
methylsulfonyl   CS(=O)(=O)CCc1cccc([N+](=O)[O-])c1    CS(=O)(=O)[CH]Cc1cccc([N+](=O)[O-])c1 + [H]    100.5
methylthio       CSCCc1cccc([N+](=O)[O-])c1            CS[CH]Cc1cccc([N+](=O)[O-])c1 + [H]            92.9
aminomethyl      NCCCc1cccc([N+](=O)[O-])c1            NC[CH]Cc1cccc([N+](=O)[O-])c1 + [H]            99.5
hydroxymethyl    O=[N+]([O-])c1cccc(CCCO)c1            O=[N+]([O-])c1cccc(C[CH]CO)c1 + [H]            100.3
acetoxy          CC(=O)OCCc1cccc([N+](=O)[O-])c1       CC(=O)O[CH]Cc1cccc([N+](=O)[O-])c1 + [H]       98.4
carboxy          O=C(O)CCc1cccc([N+](=O)[O-])c1        O=C(O)[CH]Cc1cccc([N+](=O)[O-])c1 + [H]        94.7
nitro            O=[N+]([O-])CCc1cccc([N+](=O)[O-])c1  O=[N+]([O-])[CH]Cc1cccc([N+](=O)[O-])c1 + [H]  97.5
carbamoyl        NC(=O)CCc1cccc([N+](=O)[O-])c1        NC(=O)[CH]Cc1cccc([N+](=O)[O-])c1 + [H]        94.9
fluoro           O=[N+]([O-])c1cccc(CCF)c1             O=[N+]([O-])c1cccc(C[CH]F)c1 + [H]             100.0
bromo            O=[N+]([O-])c1cccc(CCBr)c1            O=[N+]([O-])c1cccc(C[CH]Br)c1 + [H]            99.1
isopropyl        CC(C)CCc1cccc([N+](=O)[O-])c1         CC(C)[CH]Cc1cccc([N+](=O)[O-])c1 + [H]         99.4
H                CCc1cccc([N+](=O)[O-])c1              [CH2]Cc1cccc([N+](=O)[O-])c1 + [H]             101.9